Relaxed molecules, calculated positions (Å). Atoms in the order of the SMILES, hydrogens last

CC(=O)[C@@H]1C[C@@H]1CCl:

atom x y z
C1 1.202 1.705 1.228
C2 0.557 0.365 1.013
O3 1.063 -0.667 1.405
C4 -0.731 0.373 0.264
C5 -1.568 -0.879 0.255
C6 -0.840 -0.487 -0.987
C7 0.326 -1.295 -1.451
Cl8 1.526 -0.247 -2.282
H9 0.531 2.355 1.791
H10 2.139 1.587 1.763
H11 1.380 2.178 0.261
H12 -1.236 1.326 0.211
H13 -2.640 -0.769 0.282
H14 -1.154 -1.698 0.827
H15 -1.424 -0.041 -1.779
H16 0.020 -2.043 -2.176
H17 0.846 -1.765 -0.624

COC[C@@H](CN)CC(C)=O:

atom x y z
C1 -2.179 1.055 2.372
O2 -1.142 0.653 1.506
C3 -1.359 1.119 0.187
C4 -0.223 0.668 -0.711
C5 1.128 1.221 -0.243
N6 1.719 0.384 0.801
C7 -0.205 -0.852 -0.837
C8 0.902 -1.357 -1.735
C9 1.465 -2.711 -1.406
O10 1.302 -0.704 -2.676
H11 -2.252 2.145 2.419
H12 -3.142 0.654 2.043
H13 -1.949 0.668 3.360
H14 -1.419 2.214 0.194
H15 -2.318 0.733 -0.186
H16 -0.419 1.092 -1.698
H17 1.811 1.222 -1.090
H18 0.983 2.264 0.064
H19 1.134 0.417 1.628
H20 2.629 0.740 1.056
H21 -1.148 -1.196 -1.275
H22 -0.118 -1.318 0.143
H23 1.993 -2.638 -0.455
H24 0.660 -3.436 -1.277
H25 2.145 -3.038 -2.187

CS(=O)(=O)/C=C\C[SiH3]:

atom x y z
C1 -1.433 -1.802 -0.946
S2 -0.021 -1.836 0.115
O3 0.564 -3.140 0.016
O4 -0.431 -1.327 1.393
C5 1.081 -0.714 -0.657
C6 1.440 0.494 -0.205
C7 0.974 1.233 1.000
Si8 -0.495 2.328 0.573
H9 -1.134 -2.098 -1.948
H10 -1.863 -0.804 -0.935
H11 -2.131 -2.528 -0.531
H12 1.511 -1.118 -1.565
H13 2.151 1.026 -0.828
H14 0.662 0.561 1.795
H15 1.776 1.875 1.367
H16 -1.603 1.492 0.072
H17 -0.933 3.074 1.767
H18 -0.114 3.286 -0.486

N#Cc1ccc(C/C(O)=C/C2CC2)cc1:

atom x y z
N1 6.011 -1.208 -0.021
C2 4.925 -0.938 0.279
C3 3.581 -0.602 0.650
C4 3.090 0.681 0.404
C5 1.790 0.998 0.768
C6 0.968 0.054 1.381
C7 -0.453 0.405 1.745
C8 -1.411 0.042 0.656
O9 -1.483 -1.307 0.479
C10 -2.108 0.921 -0.076
C11 -3.034 0.511 -1.161
C12 -2.520 -0.343 -2.306
C13 -2.869 1.099 -2.532
C14 1.470 -1.225 1.621
C15 2.767 -1.557 1.260
H16 3.727 1.417 -0.067
H17 1.409 1.992 0.575
H18 -0.535 1.473 1.941
H19 -0.739 -0.129 2.653
H20 -2.059 -1.472 -0.277
H21 -2.000 1.972 0.153
H22 -4.058 0.317 -0.866
H23 -1.470 -0.597 -2.302
H24 -3.177 -1.092 -2.721
H25 -2.050 1.788 -2.672
H26 -3.760 1.319 -3.099
H27 0.835 -1.967 2.086
H28 3.154 -2.549 1.447

NCCC(=O)/N=C\c1ccc(N)cc1:

atom x y z
N1 -2.739 -0.045 1.517
C2 -3.190 -1.287 0.884
C3 -2.112 -1.832 -0.035
C4 -0.828 -2.141 0.706
O5 -0.735 -2.112 1.916
N6 0.202 -2.595 -0.106
C7 1.116 -1.887 -0.639
C8 1.358 -0.443 -0.591
C9 0.543 0.488 0.069
C10 0.846 1.836 0.038
C11 1.978 2.304 -0.641
N12 2.246 3.661 -0.705
C13 2.794 1.383 -1.302
C14 2.481 0.036 -1.274
H15 -3.527 0.440 1.923
H16 -2.114 -0.284 2.276
H17 -3.464 -2.058 1.610
H18 -4.073 -1.066 0.286
H19 -2.441 -2.751 -0.522
H20 -1.883 -1.115 -0.826
H21 1.844 -2.435 -1.237
H22 -0.341 0.184 0.609
H23 0.198 2.539 0.545
H24 1.854 4.217 0.035
H25 3.199 3.906 -0.909
H26 3.667 1.728 -1.839
H27 3.121 -0.668 -1.791

C=C[C@@H](OC(=O)COC(C)=O)C(F)(F)F:

atom x y z
C1 1.574 1.901 -0.461
C2 0.888 2.404 0.561
C3 0.047 1.584 1.490
O4 0.213 0.188 1.281
C5 -0.649 -0.381 0.415
O6 -1.522 0.196 -0.165
C7 -0.357 -1.862 0.321
O8 -0.934 -2.414 -0.847
C9 -0.365 -1.970 -1.991
C10 -1.090 -2.485 -3.192
O11 0.589 -1.236 -1.997
C12 0.411 1.820 2.947
F13 0.249 3.113 3.247
F14 -0.375 1.112 3.759
F15 1.671 1.491 3.214
H16 1.577 0.846 -0.692
H17 2.144 2.554 -1.104
H18 0.885 3.467 0.760
H19 -1.007 1.847 1.381
H20 -0.828 -2.367 1.162
H21 0.718 -2.022 0.351
H22 -1.979 -1.873 -3.336
H23 -0.452 -2.403 -4.065
H24 -1.408 -3.512 -3.037

COP(=O)(OC)OC[SiH3]:

atom x y z
C1 -0.693 -2.060 -1.870
O2 -0.353 -1.869 -0.489
P3 -0.582 -0.447 0.138
O4 -1.822 0.220 -0.246
O5 -0.397 -0.708 1.676
C6 -1.530 -1.171 2.424
O7 0.745 0.311 -0.239
C8 0.799 1.734 0.027
Si9 2.407 2.388 -0.697
H10 0.022 -1.539 -2.503
H11 -1.697 -1.689 -2.061
H12 -0.639 -3.126 -2.054
H13 -2.397 -0.550 2.213
H14 -1.744 -2.207 2.168
H15 -1.258 -1.099 3.471
H16 -0.071 2.216 -0.419
H17 0.757 1.899 1.106
H18 3.553 1.741 -0.036
H19 2.444 2.113 -2.144
H20 2.453 3.845 -0.464

C=C[C@@H](O)N/C=C\c1ccc(C(F)(F)F)cc1:

atom x y z
C1 0.827 -0.714 -4.603
C2 0.715 0.405 -3.894
C3 -0.516 0.810 -3.142
O4 -1.505 -0.184 -3.326
N5 -0.178 1.030 -1.755
C6 -1.115 1.688 -0.975
C7 -1.320 1.576 0.350
C8 -0.608 0.698 1.279
C9 0.744 0.368 1.124
C10 1.379 -0.482 2.021
C11 0.672 -1.014 3.092
C12 1.362 -1.897 4.085
F13 1.851 -1.196 5.121
F14 2.393 -2.554 3.543
F15 0.532 -2.812 4.600
C16 -0.665 -0.676 3.280
C17 -1.292 0.174 2.384
H18 0.002 -1.406 -4.684
H19 1.747 -0.950 -5.115
H20 1.540 1.101 -3.813
H21 -0.879 1.770 -3.524
H22 -2.273 0.064 -2.806
H23 0.235 0.213 -1.327
H24 -1.727 2.386 -1.537
H25 -2.121 2.174 0.764
H26 1.320 0.811 0.325
H27 2.423 -0.727 1.889
H28 -1.212 -1.084 4.118
H29 -2.333 0.429 2.528